## Geometry and vibrations (computed, gas phase, Å, at the energy minimum)

### COCCN(C)C(=O)CSC, C7H15NO2S

26
COCCN(C)C(=O)CSC
H -0.1284 -3.6869 -1.3349
C -0.7956 2.9297 2.7060
C -0.3967 0.3760 0.9769
H -0.1489 0.1149 3.0524
O 0.4084 -1.8065 -2.0168
N 0.2348 0.4459 -0.2207
H -1.3063 -1.6785 -0.8666
H -1.5065 -1.2752 -2.5853
C -0.8305 -1.1936 -1.7250
H -1.5338 0.7588 -1.2525
H -1.3532 2.4396 3.5005
C 0.4394 0.5177 2.2319
O -1.6116 0.2338 1.0675
C 1.6817 0.4793 -0.3548
H -1.3342 2.8274 1.7678
H -0.4157 -3.3940 -3.0637
H 2.1092 1.1990 0.3389
H -0.6732 3.9834 2.9445
C 0.2620 -3.1915 -2.2288
H 1.2444 -3.5916 -2.4618
H -0.0635 0.7335 -2.2474
H 1.3840 -0.0189 2.1691
H 1.9221 0.7975 -1.3651
H 2.1266 -0.5042 -0.2019
S 0.8641 2.2414 2.5805
C -0.5785 0.2631 -1.4110

Frequencies (harmonic, cm-1): 32, 43, 52, 85, 95, 109, 138, 163, 170, 182, 234, 238, 280, 328, 378, 433, 467, 553, 574, 674, 728, 754, 810, 851, 896, 947, 983, 1015, 1022, 1063, 1106, 1138, 1152, 1170, 1186, 1202, 1236, 1257, 1268, 1284, 1353, 1365, 1398, 1424, 1443, 1461, 1465, 1474, 1481, 1485, 1488, 1500, 1511, 1512, 1527, 1534, 1704, 2987, 2997, 3039, 3041, 3050, 3053, 3074, 3078, 3118, 3132, 3139, 3140, 3144, 3148, 3152
Zero-point energy: 6.057 eV
Entropy at 298.15 K (vibrations below 60 cm^-1 counted as 60): 499.0 J/(mol K)
Rotational constants (GHz): 2.175, 0.438, 0.412

### CC/C(=C\[C@@H]1CO1)C1CC1, C9H14O

24
CC/C(=C\[C@@H]1CO1)C1CC1
O 3.0427 1.0247 -1.4652
H 2.2101 1.3006 0.4605
H 0.4116 -1.4257 2.0681
C -0.5503 0.4775 2.3339
H 1.5669 2.1989 -2.4377
C 0.4559 -0.4286 1.6242
H -1.2975 -0.7817 -2.2694
H 0.6256 -0.0596 -1.8413
C 2.1805 2.1557 -1.5459
C -0.9295 -1.4870 -0.1921
H -1.5662 0.1083 2.2061
C 0.8555 0.1124 -0.7963
H -1.9213 -2.4513 -1.9180
H 1.4654 -0.0594 1.7974
H -0.3396 0.5279 3.4014
H -3.1468 -1.5414 0.0961
C -1.6150 -1.4944 -1.5247
C 0.1832 -0.5599 0.1476
H -2.4633 0.1124 -0.2638
C -2.3412 -0.9588 -0.3244
H -0.8583 -2.4506 0.2985
H 2.6164 3.0922 -1.2215
H -0.5067 1.4888 1.9296
C 1.9219 1.0992 -0.5630

Frequencies (harmonic, cm-1): 29, 50, 72, 116, 146, 208, 219, 294, 305, 366, 438, 498, 507, 643, 739, 792, 810, 825, 839, 858, 883, 904, 929, 968, 995, 1051, 1060, 1082, 1090, 1099, 1108, 1136, 1154, 1166, 1192, 1205, 1215, 1242, 1282, 1303, 1310, 1363, 1409, 1426, 1439, 1471, 1501, 1505, 1515, 1520, 1527, 1721, 3039, 3041, 3094, 3104, 3115, 3127, 3141, 3144, 3156, 3160, 3168, 3200, 3232, 3247
Zero-point energy: 5.734 eV
Entropy at 298.15 K (vibrations below 60 cm^-1 counted as 60): 431.0 J/(mol K)
Rotational constants (GHz): 1.888, 0.816, 0.643

### CCc1ccc(C(=O)c2ccon2)c2cncnc12, C14H11N3O2

30
CCc1ccc(C(=O)c2ccon2)c2cncnc12
H 2.6806 -0.9951 0.1456
N -1.8546 2.8769 -0.8316
O -1.7433 -4.6523 -0.4765
C -1.9250 -1.2151 0.5547
N -1.2553 -3.3609 -0.4696
C -0.6752 -0.5078 0.1808
C 3.4243 2.4811 0.6177
H 3.8438 0.8679 -0.7548
H 2.6529 3.2297 0.7860
H 4.3662 2.9952 0.4324
H -3.8924 -3.1986 1.4999
C 0.5399 -1.1450 0.2877
H -2.8477 1.1815 -0.2694
C -0.6982 0.8644 -0.2184
C 1.7675 0.8594 -0.3396
H 0.5777 -2.1832 0.5788
H 2.9523 2.2161 -1.4613
C -3.0972 -3.4976 0.8443
N 0.5332 2.8345 -0.8850
H -3.3060 -5.6729 0.3816
H 3.5322 1.8864 1.5246
C 0.5171 1.5336 -0.4818
C 3.0528 1.5958 -0.5719
H -0.6208 4.4560 -1.3422
C -1.8769 1.6251 -0.4329
C -2.0584 -2.6821 0.3175
C -2.8344 -4.7095 0.3104
O -2.8731 -0.6446 1.0619
C 1.7462 -0.4601 0.0379
C -0.6285 3.4211 -1.0266

Frequencies (harmonic, cm-1): 32, 46, 56, 75, 100, 135, 169, 180, 200, 207, 235, 269, 307, 328, 392, 423, 474, 476, 502, 540, 571, 605, 616, 639, 670, 685, 718, 778, 789, 812, 829, 841, 855, 874, 897, 919, 950, 953, 968, 976, 997, 1014, 1045, 1053, 1078, 1093, 1124, 1141, 1159, 1178, 1229, 1268, 1278, 1290, 1329, 1333, 1366, 1405, 1409, 1418, 1435, 1460, 1472, 1487, 1501, 1504, 1511, 1516, 1589, 1617, 1624, 1645, 1712, 3041, 3055, 3103, 3120, 3134, 3181, 3188, 3215, 3224, 3278, 3303
Zero-point energy: 6.212 eV
Entropy at 298.15 K (vibrations below 60 cm^-1 counted as 60): 523.6 J/(mol K)
Rotational constants (GHz): 0.772, 0.230, 0.188